**Enthalpies of isomers of C7H12BrNO, computed (isolated molecules, 298.15 K, from a machine-learned potential, ±0.5 kcal/mol)**

isomer,ΔH relative to the lowest isomer listed (kcal/mol)
CC(=O)[C@@H]1CCC[C@@H](Br)N1,0.0
C=C(C)CC[C@@H](Br)C(N)=O,2.3
NC(=O)C[C@@H](Br)C1CCC1,7.5
C=CCC[C@@H](Br)NC(C)=O,7.5
NC(=O)CC[C@@H](Br)C1CC1,8.1
CC(=O)N[C@@H](Br)CC1CC1,13.0
O=C(CBr)NCC1CCC1,16.2
CN(CBr)C(=O)CC1CC1,23.0
CC(=O)C1CCN(Br)CC1,26.5
C=C(C)C/C(=N\CBr)OC,31.6
N=C(CC1CCC1)OCBr,34.6
C=CCC/N=C(\CBr)OC,37.4